# Geometry (calculated, isolated molecules, Å, at the energy minimum)

32
C14H16O2
C -0.119 0.950 1.032
H 0.655 -1.731 -2.528
H 1.669 3.735 -0.027
C -0.082 -1.080 -2.056
H -3.710 -2.437 2.163
O -1.686 -2.812 1.898
C -2.021 -0.567 1.019
C 1.408 2.683 -0.052
C 0.097 -1.305 1.902
C 1.811 0.506 -1.400
H -3.204 -4.122 1.916
H 0.684 -2.087 2.363
C 0.427 0.336 -2.007
H 3.421 3.566 -1.478
H 3.738 2.032 -2.460
H -3.057 -0.740 0.771
C 3.163 2.539 -1.698
H -2.064 1.443 0.287
H 1.892 -0.160 -0.541
O -0.206 1.270 -2.445
H 2.520 0.134 -2.145
C 2.162 1.923 -1.051
H -3.244 -2.999 0.539
C -1.240 -1.564 1.597
H -0.230 -1.440 -1.037
C 0.643 -0.062 1.627
C -1.455 0.677 0.748
C -3.041 -3.095 1.607
H -1.020 -1.119 -2.602
C 0.435 2.301 0.792
H 1.675 0.136 1.884
H -0.017 3.089 1.385
SMILES: C=C(/C=C\c1ccc(OC)cc1)CC(C)=O

52
C17H28N3O3P
H -0.459 -1.560 -4.126
H 3.587 1.144 0.273
H 1.152 -4.391 1.202
H -0.535 -2.729 1.687
C -2.209 -0.640 -3.257
H 2.665 -1.218 2.522
H -0.178 0.876 -4.453
C 0.756 1.368 1.722
C -2.544 0.353 -2.146
H 1.411 -0.390 0.646
O 0.610 -1.464 2.745
H 2.970 2.961 1.628
C 0.344 0.431 4.975
H -3.613 0.567 -2.138
H 2.443 -3.437 2.124
C 1.899 -1.216 3.302
H -1.979 2.341 -1.477
H -2.293 -0.099 -1.180
N 3.031 0.890 1.081
C 0.164 2.618 1.234
H 1.431 2.567 3.418
O 2.229 1.718 -1.442
H 2.136 -2.004 4.024
H 0.245 2.377 -2.575
C 1.397 1.179 -0.756
P 1.999 0.398 4.185
H -4.856 -2.678 -3.199
O 0.140 0.928 -1.115
C -2.946 -1.958 -3.078
C 1.653 0.675 0.652
H -2.654 -2.636 -3.881
H 0.289 -0.373 5.708
H -2.098 2.163 -3.223
H 0.225 1.376 5.502
C 0.071 0.428 -3.488
H 3.922 1.912 2.699
H -0.384 -1.361 -2.383
N -4.395 -1.779 -3.155
H -0.051 0.709 2.027
C -0.701 -0.875 -3.310
H -2.613 -2.416 -2.135
H -0.470 0.305 4.263
C -0.283 1.439 -2.412
H 1.147 0.255 -3.482
C 1.425 -3.524 1.782
C -1.778 1.662 -2.306
C 3.029 1.963 2.079
H -2.533 -0.209 -4.211
N -0.287 3.617 0.865
C 0.481 -2.618 2.041
C 1.752 1.681 2.866
H -4.741 -1.322 -2.323
SMILES: C=COC[P@](C)[C@H]1CN[C@H](C(=O)O[C@@H]2CC[C@H](CN)CC2)[C@@H]1C#N